## Bond dissociation enthalpy by substituent, computed (isolated molecules, 298.15 K, ±0.5 kcal/mol)

{"substituent": "formyl", "molecule": "NC(C=O)C(=O)NCC(=O)O", "product": "N[CH]C=O + O=[C]NCC(=O)O", "bond_dissociation_enthalpy_kcal_per_mol": 66.3}
{"substituent": "vinyl", "molecule": "C=CC(N)C(=O)NCC(=O)O", "product": "C=C[CH]N + O=[C]NCC(=O)O", "bond_dissociation_enthalpy_kcal_per_mol": 67.8}
{"substituent": "methoxycarbonyl", "molecule": "COC(=O)C(N)C(=O)NCC(=O)O", "product": "COC(=O)[CH]N + O=[C]NCC(=O)O", "bond_dissociation_enthalpy_kcal_per_mol": 69.5}
{"substituent": "ethynyl", "molecule": "C#CC(N)C(=O)NCC(=O)O", "product": "C#C[CH]N + O=[C]NCC(=O)O", "bond_dissociation_enthalpy_kcal_per_mol": 69.5}
{"substituent": "4-pyridyl", "molecule": "NC(C(=O)NCC(=O)O)c1ccncc1", "product": "N[CH]c1ccncc1 + O=[C]NCC(=O)O", "bond_dissociation_enthalpy_kcal_per_mol": 69.7}
{"substituent": "cyano", "molecule": "N#CC(N)C(=O)NCC(=O)O", "product": "N#C[CH]N + O=[C]NCC(=O)O", "bond_dissociation_enthalpy_kcal_per_mol": 70.3}
{"substituent": "nitro", "molecule": "NC(C(=O)NCC(=O)O)[N+](=O)[O-]", "product": "N[CH][N+](=O)[O-] + O=[C]NCC(=O)O", "bond_dissociation_enthalpy_kcal_per_mol": 70.6}
{"substituent": "phenyl", "molecule": "NC(C(=O)NCC(=O)O)c1ccccc1", "product": "N[CH]c1ccccc1 + O=[C]NCC(=O)O", "bond_dissociation_enthalpy_kcal_per_mol": 70.9}
{"substituent": "carboxy", "molecule": "NC(C(=O)O)C(=O)NCC(=O)O", "product": "N[CH]C(=O)O + O=[C]NCC(=O)O", "bond_dissociation_enthalpy_kcal_per_mol": 72.1}
{"substituent": "carbamoyl", "molecule": "NC(=O)C(N)C(=O)NCC(=O)O", "product": "N[CH]C(N)=O + O=[C]NCC(=O)O", "bond_dissociation_enthalpy_kcal_per_mol": 76.1}
{"substituent": "methylthio", "molecule": "CSC(N)C(=O)NCC(=O)O", "product": "CS[CH]N + O=[C]NCC(=O)O", "bond_dissociation_enthalpy_kcal_per_mol": 78.8}
{"substituent": "trifluoromethyl", "molecule": "NC(C(=O)NCC(=O)O)C(F)(F)F", "product": "N[CH]C(F)(F)F + O=[C]NCC(=O)O", "bond_dissociation_enthalpy_kcal_per_mol": 78.9}
{"substituent": "mercapto", "molecule": "NC(S)C(=O)NCC(=O)O", "product": "N[CH]S + O=[C]NCC(=O)O", "bond_dissociation_enthalpy_kcal_per_mol": 79.6}
{"substituent": "chloromethyl", "molecule": "NC(CCl)C(=O)NCC(=O)O", "product": "N[CH]CCl + O=[C]NCC(=O)O", "bond_dissociation_enthalpy_kcal_per_mol": 80.4}
{"substituent": "methylsulfonyl", "molecule": "CS(=O)(=O)C(N)C(=O)NCC(=O)O", "product": "CS(=O)(=O)[CH]N + O=[C]NCC(=O)O", "bond_dissociation_enthalpy_kcal_per_mol": 81.6}
{"substituent": "cyclopropyl", "molecule": "NC(C(=O)NCC(=O)O)C1CC1", "product": "N[CH]C1CC1 + O=[C]NCC(=O)O", "bond_dissociation_enthalpy_kcal_per_mol": 82.6}
{"substituent": "tert-butyl", "molecule": "CC(C)(C)C(N)C(=O)NCC(=O)O", "product": "CC(C)(C)[CH]N + O=[C]NCC(=O)O", "bond_dissociation_enthalpy_kcal_per_mol": 82.8}
{"substituent": "H", "molecule": "NCC(=O)NCC(=O)O", "product": "[CH2]N + O=[C]NCC(=O)O", "bond_dissociation_enthalpy_kcal_per_mol": 83.2}
{"substituent": "chloro", "molecule": "NC(Cl)C(=O)NCC(=O)O", "product": "N[CH]Cl + O=[C]NCC(=O)O", "bond_dissociation_enthalpy_kcal_per_mol": 83.5}
{"substituent": "amino", "molecule": "NC(N)C(=O)NCC(=O)O", "product": "N[CH]N + O=[C]NCC(=O)O", "bond_dissociation_enthalpy_kcal_per_mol": 83.5}
{"substituent": "methyl", "molecule": "CC(N)C(=O)NCC(=O)O", "product": "C[CH]N + O=[C]NCC(=O)O", "bond_dissociation_enthalpy_kcal_per_mol": 83.6}
{"substituent": "methoxy", "molecule": "COC(N)C(=O)NCC(=O)O", "product": "CO[CH]N + O=[C]NCC(=O)O", "bond_dissociation_enthalpy_kcal_per_mol": 83.8}
{"substituent": "dimethylamino", "molecule": "CN(C)C(N)C(=O)NCC(=O)O", "product": "CN(C)[CH]N + O=[C]NCC(=O)O", "bond_dissociation_enthalpy_kcal_per_mol": 83.9}
{"substituent": "isopropyl", "molecule": "CC(C)C(N)C(=O)NCC(=O)O", "product": "CC(C)[CH]N + O=[C]NCC(=O)O", "bond_dissociation_enthalpy_kcal_per_mol": 84.1}
{"substituent": "2-oxopropyl", "molecule": "CC(=O)CC(N)C(=O)NCC(=O)O", "product": "CC(=O)C[CH]N + O=[C]NCC(=O)O", "bond_dissociation_enthalpy_kcal_per_mol": 84.1}
{"substituent": "methoxymethyl", "molecule": "COCC(N)C(=O)NCC(=O)O", "product": "COC[CH]N + O=[C]NCC(=O)O", "bond_dissociation_enthalpy_kcal_per_mol": 84.2}
{"substituent": "ethyl", "molecule": "CCC(N)C(=O)NCC(=O)O", "product": "CC[CH]N + O=[C]NCC(=O)O", "bond_dissociation_enthalpy_kcal_per_mol": 84.2}
{"substituent": "benzyl", "molecule": "NC(Cc1ccccc1)C(=O)NCC(=O)O", "product": "N[CH]Cc1ccccc1 + O=[C]NCC(=O)O", "bond_dissociation_enthalpy_kcal_per_mol": 84.2}
{"substituent": "aminomethyl", "molecule": "NCC(N)C(=O)NCC(=O)O", "product": "N[CH]CN + O=[C]NCC(=O)O", "bond_dissociation_enthalpy_kcal_per_mol": 84.6}
{"substituent": "hydroxymethyl", "molecule": "NC(CO)C(=O)NCC(=O)O", "product": "N[CH]CO + O=[C]NCC(=O)O", "bond_dissociation_enthalpy_kcal_per_mol": 84.9}
{"substituent": "fluoro", "molecule": "NC(F)C(=O)NCC(=O)O", "product": "N[CH]F + O=[C]NCC(=O)O", "bond_dissociation_enthalpy_kcal_per_mol": 85.2}
{"substituent": "bromo", "molecule": "NC(Br)C(=O)NCC(=O)O", "product": "N[CH]Br + O=[C]NCC(=O)O", "bond_dissociation_enthalpy_kcal_per_mol": 85.4}
{"substituent": "acetoxy", "molecule": "CC(=O)OC(N)C(=O)NCC(=O)O", "product": "CC(=O)O[CH]N + O=[C]NCC(=O)O", "bond_dissociation_enthalpy_kcal_per_mol": 86.0}
{"substituent": "acetamido", "molecule": "CC(=O)NC(N)C(=O)NCC(=O)O", "product": "CC(=O)N[CH]N + O=[C]NCC(=O)O", "bond_dissociation_enthalpy_kcal_per_mol": 86.4}
{"substituent": "hydroxy", "molecule": "NC(O)C(=O)NCC(=O)O", "product": "N[CH]O + O=[C]NCC(=O)O", "bond_dissociation_enthalpy_kcal_per_mol": 87.7}